Calculated electron affinities of radicals (isolated molecules, 298.15 K, ±0.5 kcal/mol)

radical,anion,electron affinity (kcal/mol)
[CH2]C(=O)NCCC(C)C,[CH2-]C(=O)NCCC(C)C,36.9
[CH2]C(=O)NCCC(C)C1CC1,[CH2-]C(=O)NCCC(C)C1CC1,37.8
[CH2]C(=O)NCCC(C)C=O,[CH2-]C(=O)NCCC(C)C=O,40.6
[CH2]C(=O)NCCC(C)Br,[CH2-]C(=O)NCCC(C)Br,43.1
C[C](C=O)CCNC(C)=O,CC(=O)NCC[C-](C)C=O,52.4
CC(=O)[N]CCC(C)C,CC(=O)[N-]CCC(C)C,61.7
CC(=O)[N]CCC(C)C1CC1,CC(=O)[N-]CCC(C)C1CC1,63.6
CC(=O)[N]CCC(C)C=O,CC(=O)[N-]CCC(C)C=O,67.7
CC(=O)[N]CCC(C)Br,CC(=O)[N-]CCC(C)Br,69.1